## Deprotonation enthalpies, calculated (isolated molecules, 298.15 K, ±0.5 kcal/mol)

### O=CCC=C[N+](=O)[O-]

| ion formed | atom | deprotonation enthalpy (kcal/mol) |
| --- | --- | --- |
| O=C[CH-]C=C[N+](=O)[O-] | C | 324.2 |

### CC(=O)c1cc[nH]c1

| ion formed | atom | deprotonation enthalpy (kcal/mol) |
| --- | --- | --- |
| [CH2-]C(=O)c1cc[nH]c1 | C | 370.8 |

### CC(=O)CO[N+](=O)[O-]

| ion formed | atom | deprotonation enthalpy (kcal/mol) |
| --- | --- | --- |
| [CH2-]C(=O)CO[N+](=O)[O-] | C | 353.9 |

### C#CC1=CCCC1

| ion formed | atom | deprotonation enthalpy (kcal/mol) |
| --- | --- | --- |
| [C-]#CC1=CCCC1 | C | 374.5 |

### O=[N+]([O-])CP

| ion formed | atom | deprotonation enthalpy (kcal/mol) |
| --- | --- | --- |
| O=[N+]([O-])[CH-]P | C | 345.0 |